## Calculated reaction thermochemistry (gas phase, 298.15 K, ±0.04 eV)

reaction: heat of reaction (eV)
Clc1c(-c2ccco2)noc1Cc1ccccc1 + Cl -> c1ccc(Cc2cc(-c3ccco3)no2)cc1 + ClCl: 1.028